A relaxed molecule, computed positions (Å). Atoms in the order of the SMILES, hydrogens last

18
C8H7NO2
C -1.016 -3.098 0.762
C -0.144 -2.414 0.017
C -0.004 -0.954 -0.039
C 0.978 -0.407 -0.871
C 1.158 0.965 -0.970
C 0.339 1.791 -0.221
N 0.516 3.243 -0.315
O -0.228 3.949 0.349
O 1.398 3.660 -1.052
C -0.647 1.288 0.619
C -0.812 -0.083 0.704
H -1.036 -4.176 0.731
H -1.726 -2.615 1.419
H 0.539 -2.965 -0.617
H 1.610 -1.070 -1.448
H 1.913 1.396 -1.610
H -1.261 1.969 1.186
H -1.578 -0.478 1.355

Bonds of each atom but hydrogen, with their lengths:
C1: C2 1.335, H12 1.079, H13 1.081
C2: C1 1.335, C3 1.468, H14 1.083
C3: C2 1.468, C4 1.398, C11 1.401
C4: C3 1.398, C5 1.387, H15 1.083
C5: C4 1.387, C6 1.383, H16 1.080
C6: C5 1.383, N7 1.466, C10 1.390
N7: C6 1.466, O8 1.222, O9 1.223
O8: N7 1.222
O9: N7 1.223
C10: C6 1.390, C11 1.384, H17 1.078
C11: C3 1.401, C10 1.384, H18 1.080

Double bonds: C1=C2, N7=O8
Aromatic bonds: C3:C4, C3:C11, C4:C5, C5:C6, C6:C10, C10:C11

SMILES: C=Cc1ccc([N+](=O)[O-])cc1